# Computed reaction energies (gas phase, 298.15 K, ±0.6 kcal/mol)

reaction	type	reaction enthalpy (kcal/mol)
C#CC(C=C)OC(C)=N + O (water) → C#CC(OC(C)=N)C(C)O	addition of water to the C=C bond	-15.2
C#CC(C=C)OC(C)=N + [H][H] (hydrogen) → C#CC(CC)OC(C)=N	hydrogenation of the C=C bond	-32.5
C#CC(C=C)OC(C)=N + Cl (hydrogen chloride) → C#CC(OC(C)=N)C(C)Cl	addition of hydrogen chloride to the C=C bond	-18.0
C#CC(C=C)OC(C)=N + [H][H] (hydrogen) → C#CC(C=C)OC(C)N	hydrogenation of the C=N bond	-14.0
O=Cc1cocc1Br + OO (hydrogen peroxide) → O=C(O)c1cocc1Br + O (water)	oxidation of the C(=O)-H group with hydrogen peroxide	-86.8
O=Cc1cocc1Br + NO (hydroxylamine) → ON=Cc1cocc1Br + O (water)	oxime formation	-15.0
O=Cc1cocc1Br + Cl (hydrogen chloride) → O=Cc1cocc1Cl + Br (hydrogen bromide)	exchange of bromine for chlorine	1.6
O=Cc1cocc1Br + O[N+](=O)[O-] (nitric acid) → O=Cc1coc([N+](=O)[O-])c1Br + O (water)	nitration of the aromatic ring with nitric acid	-20.8
NCCC=CCC(=O)O + O (water) → NCCCC(O)CC(=O)O	addition of water to the C=C bond	-10.0
NCCC=CCC(=O)O + BrBr (bromine) → NCCC(Br)C(Br)CC(=O)O	addition of bromine to the C=C bond	-26.5
NCCC=CCC(=O)O + C (methane) → C=CCC(=O)O + CCCN	exchange of groups with methane	7.4
NCCC=CCC(=O)O + Br (hydrogen bromide) → NCCCC(Br)CC(=O)O	addition of hydrogen bromide to the C=C bond	-15.0
Nc1ncc(O)cn1 + ClCl (chlorine) → Nc1ncc(O)c(Cl)n1 + Cl (hydrogen chloride)	chlorination of the aromatic ring	-33.0
Nc1ncc(O)cn1 + O[N+](=O)[O-] (nitric acid) → Nc1ncc(O)c([N+](=O)[O-])n1 + O (water)	nitration of the aromatic ring with nitric acid	-31.6
NCc1cc(O)nnn1 + O[N+](=O)[O-] (nitric acid) → NCc1nnnc(O)c1[N+](=O)[O-] + O (water)	nitration of the aromatic ring with nitric acid	-19.3
NCc1cc(O)nnn1 + ClCl (chlorine) → NC(Cl)c1cc(O)nnn1 + Cl (hydrogen chloride)	chlorination of a saturated carbon	-32.4
NCc1cc(O)nnn1 + ClCl (chlorine) → NCc1nnnc(O)c1Cl + Cl (hydrogen chloride)	chlorination of the aromatic ring	-25.6
C#CCC(C#C)=NC + [H][H] (hydrogen) → C#CCC(C=C)=NC	hydrogenation of the C#C bond to C=C	-41.2
C#CCC(C#C)=NC + C (methane) → C#CC (propyne) + C#CCC=NC	exchange of groups with methane	4.0
C#CCC(C#C)=NC + ClCl (chlorine) → C#CCC(C#C)=NCCl + Cl (hydrogen chloride)	chlorination of a saturated carbon	-27.3
C#CCC(C#C)=NC + [H][H] (hydrogen) → C#CC(CC=C)=NC	hydrogenation of the C#C bond to C=C	-41.3
COc1cc(CN)on1 + ClCl (chlorine) → NCc1cc(OCCl)no1 + Cl (hydrogen chloride)	chlorination of a saturated carbon	-28.2
COc1cc(CN)on1 + C (methane) → CN (methylamine) + COc1cc(C)on1	exchange of groups with methane	3.2
COc1cc(CN)on1 + ClCl (chlorine) → COc1cc(C(N)Cl)on1 + Cl (hydrogen chloride)	chlorination of a saturated carbon	-31.5
COc1cc(CN)on1 + O[N+](=O)[O-] (nitric acid) → COc1noc(CN)c1[N+](=O)[O-] + O (water)	nitration of the aromatic ring with nitric acid	-24.0
Fc1ccc(S)nc1 + ClCl (chlorine) → Fc1ccc(S)nc1Cl + Cl (hydrogen chloride)	chlorination of the aromatic ring	-28.4
Fc1ccc(S)nc1 + O[N+](=O)[O-] (nitric acid) → O=[N+]([O-])c1cc(F)cnc1S + O (water)	nitration of the aromatic ring with nitric acid	-25.3
Fc1ccc(S)nc1 + ClCl (chlorine) → Fc1cnc(S)c(Cl)c1 + Cl (hydrogen chloride)	chlorination of the aromatic ring	-27.8
Fc1ccc(S)nc1 + O[N+](=O)[O-] (nitric acid) → O=[N+]([O-])c1cc(S)ncc1F + O (water)	nitration of the aromatic ring with nitric acid	-20.7
OC=CC1CCC1 + BrBr (bromine) → OC(Br)C(Br)C1CCC1	addition of bromine to the C=C bond	-29.9
OC=CC1CCC1 + Cl (hydrogen chloride) → OC(Cl)CC1CCC1	addition of hydrogen chloride to the C=C bond	-15.7
OC=CC1CCC1 + Cl (hydrogen chloride) → OCC(Cl)C1CCC1	addition of hydrogen chloride to the C=C bond	-14.0
OC=CC1CCC1 + O (water) → OC(O)CC1CCC1	addition of water to the C=C bond	-15.4
O=C(O)CC[SiH3] + CO (methanol) → COC(=O)CC[SiH3] + O (water)	esterification with methanol	-4.8
O=C(O)CC[SiH3] → CC[SiH3] + O=C=O (carbon dioxide)	loss of carbon dioxide	-6.4
O=C(O)CC[SiH3] + C (methane) → CCC[SiH3] + O=CO (formic acid)	exchange of groups with methane	9.8
O=C(O)CC[SiH3] + C (methane) → CCC(=O)O (propionic acid) + C[SiH3]	exchange of groups with methane	-0.5
COc1cnc(C)[nH]1 + ClCl (chlorine) → Cc1ncc(OCCl)[nH]1 + Cl (hydrogen chloride)	chlorination of a saturated carbon	-29.3
COc1cnc(C)[nH]1 + ClCl (chlorine) → COc1cnc(CCl)[nH]1 + Cl (hydrogen chloride)	chlorination of a saturated carbon	-26.9
COc1cnc(C)[nH]1 + ClCl (chlorine) → COc1[nH]c(C)nc1Cl + Cl (hydrogen chloride)	chlorination of the aromatic ring	-25.7
COc1cnc(C)[nH]1 + O[N+](=O)[O-] (nitric acid) → COc1[nH]c(C)nc1[N+](=O)[O-] + O (water)	nitration of the aromatic ring with nitric acid	-27.1
N#CC(N)(O)C[N+](=O)[O-] + 3 [H][H] (hydrogen) → N#CC(N)(O)CN + 2 O (water)	reduction of the nitro group with hydrogen	-109.4
N#CC(N)(O)C[N+](=O)[O-] + C (methane) → CC#N (acetonitrile) + NC(O)C[N+](=O)[O-]	exchange of groups with methane	-4.3
N#CC(N)(O)C[N+](=O)[O-] + O (water) → NC(=O)C(N)(O)C[N+](=O)[O-]	addition of water to the C≡N bond	-27.3
N#CC(N)(O)C[N+](=O)[O-] + ClCl (chlorine) → N#CC(N)(O)C(Cl)[N+](=O)[O-] + Cl (hydrogen chloride)	chlorination of a saturated carbon	-21.6